## Enthalpies of isomers of C10H14, computed (isolated molecules, 298.15 K, machine-learned potential, ±0.2 kcal/mol)

isomer,ΔH relative to the lowest isomer listed (kcal/mol)
CC#C[C@@H]1C[C@@H]1C1CCC1,0.0
CC#C[C@@H]1C[C@H]1C1CCC1,0.1